**Bond dissociation enthalpy by substituent (computed, gas phase, 298.15 K, from a machine-learned potential, ±0.6 kcal/mol)**

substituent,molecule,product,bond dissociation enthalpy (kcal/mol)
4-chlorophenyl,CC(C)C(=O)CC(=O)c1ccc(Cl)cc1,[CH2]C(=O)C(C)C + O=[C]c1ccc(Cl)cc1,78.3
H,CC(C)C(=O)CC=O,[CH2]C(=O)C(C)C + [CH]=O,76.6
hydroxymethyl,CC(C)C(=O)CC(=O)CO,[CH2]C(=O)C(C)C + O=[C]CO,80.3
chloromethyl,CC(C)C(=O)CC(=O)CCl,[CH2]C(=O)C(C)C + O=[C]CCl,78.4
ethynyl,C#CC(=O)CC(=O)C(C)C,C#C[C]=O + [CH2]C(=O)C(C)C,75.9
isopropyl,CC(C)C(=O)CC(=O)C(C)C,CC(C)[C]=O + [CH2]C(=O)C(C)C,77.1
hydroxy,CC(C)C(=O)CC(=O)O,[CH2]C(=O)C(C)C + O=[C]O,85.7

substituent,molecule,product,bond dissociation enthalpy (kcal/mol)
vinyl,C=Cc1cccc2ccc(C#N)cc12,C=Cc1cccc2ccc(C#N)[c]c12 + [H],113.5
nitro,N#Cc1ccc2cccc([N+](=O)[O-])c2c1,N#Cc1[c]c2c([N+](=O)[O-])cccc2cc1 + [H],113.9
carbamoyl,N#Cc1ccc2cccc(C(N)=O)c2c1,N#Cc1[c]c2c(C(N)=O)cccc2cc1 + [H],113.4
acetamido,CC(=O)Nc1cccc2ccc(C#N)cc12,CC(=O)Nc1cccc2ccc(C#N)[c]c12 + [H],111.5
isopropyl,CC(C)c1cccc2ccc(C#N)cc12,CC(C)c1cccc2ccc(C#N)[c]c12 + [H],113.0
methylsulfonyl,CS(=O)(=O)c1cccc2ccc(C#N)cc12,CS(=O)(=O)c1cccc2ccc(C#N)[c]c12 + [H],114.5
acetyl,CC(=O)c1cccc2ccc(C#N)cc12,CC(=O)c1cccc2ccc(C#N)[c]c12 + [H],112.9
trifluoromethyl,N#Cc1ccc2cccc(C(F)(F)F)c2c1,N#Cc1[c]c2c(C(F)(F)F)cccc2cc1 + [H],114.8
aminomethyl,N#Cc1ccc2cccc(CN)c2c1,N#Cc1[c]c2c(CN)cccc2cc1 + [H],113.7
ethynyl,C#Cc1cccc2ccc(C#N)cc12,C#Cc1cccc2ccc(C#N)[c]c12 + [H],115.5
methoxycarbonyl,COC(=O)c1cccc2ccc(C#N)cc12,COC(=O)c1cccc2ccc(C#N)[c]c12 + [H],113.9
ethyl,CCc1cccc2ccc(C#N)cc12,CCc1cccc2ccc(C#N)[c]c12 + [H],113.5
formyl,N#Cc1ccc2cccc(C=O)c2c1,N#Cc1[c]c2c(C=O)cccc2cc1 + [H],114.3
cyclopropyl,N#Cc1ccc2cccc(C3CC3)c2c1,N#Cc1[c]c2c(C3CC3)cccc2cc1 + [H],114.3
fluoro,N#Cc1ccc2cccc(F)c2c1,N#Cc1[c]c2c(F)cccc2cc1 + [H],115.9
tert-butyl,CC(C)(C)c1cccc2ccc(C#N)cc12,CC(C)(C)c1cccc2ccc(C#N)[c]c12 + [H],109.6
cyano,N#Cc1ccc2cccc(C#N)c2c1,N#Cc1[c]c2c(C#N)cccc2cc1 + [H],116.0
hydroxymethyl,N#Cc1ccc2cccc(CO)c2c1,N#Cc1[c]c2c(CO)cccc2cc1 + [H],114.1
acetoxy,CC(=O)Oc1cccc2ccc(C#N)cc12,CC(=O)Oc1cccc2ccc(C#N)[c]c12 + [H],114.9
carboxy,N#Cc1ccc2cccc(C(=O)O)c2c1,N#Cc1[c]c2c(C(=O)O)cccc2cc1 + [H],113.9

substituent,molecule,product,bond dissociation enthalpy (kcal/mol)
amino,NC(F)COc1ccccc1,N[C](F)COc1ccccc1 + [H],98.3
carboxymethyl,O=C(O)CC(F)COc1ccccc1,O=C(O)C[C](F)COc1ccccc1 + [H],99.2
cyclobutyl,FC(COc1ccccc1)C1CCC1,F[C](COc1ccccc1)C1CCC1 + [H],99.0
2-furyl,FC(COc1ccccc1)c1ccco1,F[C](COc1ccccc1)c1ccco1 + [H],86.4
H,FCCOc1ccccc1,F[CH]COc1ccccc1 + [H],100.3
phenyl,FC(COc1ccccc1)c1ccccc1,F[C](COc1ccccc1)c1ccccc1 + [H],88.7